Computed conformers (isolated molecules, atoms numbered as in the SMILES, hydrogens last, machine-learned potential, ±0.1 kcal/mol)

CN(C)[C@H]1C[C@@H](CN)CC[C@@H]1C(C)(C)C

conformer	shape	relative energy (kcal/mol)
1	C1-N2-C4-C5 75°; C5-C6-C7-N8 -63°; C6-C7-N8-H28 -68°; C10-C11-C12-C13 -81°; N2 on C4 equatorial; C7 on C6 equatorial; C12 on C11 equatorial	0.00
2	C1-N2-C4-C5 75°; C5-C6-C7-N8 -175°; C6-C7-N8-H28 57°; C10-C11-C12-C13 40°; N2 on C4 equatorial; C7 on C6 equatorial; C12 on C11 equatorial	0.07
3	C1-N2-C4-C5 75°; C5-C6-C7-N8 -62°; C6-C7-N8-H28 -169°; C10-C11-C12-C13 40°; N2 on C4 equatorial; C7 on C6 equatorial; C12 on C11 equatorial	0.10
4	C1-N2-C4-C5 -53°; C5-C6-C7-N8 -175°; C6-C7-N8-H28 -176°; C10-C11-C12-C13 157°; N2 on C4 equatorial; C7 on C6 equatorial; C12 on C11 equatorial	0.19
5	C1-N2-C4-C5 -52°; C5-C6-C7-N8 62°; C6-C7-N8-H28 60°; C10-C11-C12-C13 157°; N2 on C4 equatorial; C7 on C6 equatorial; C12 on C11 equatorial	0.64

CN(C)[C@H]1C[C@H](CN)CC[C@H]1C1CC1

conformer	shape	relative energy (kcal/mol)
1	C1-N2-C4-C5 58°; C5-C6-C7-N8 64°; C6-C7-N8-H27 -61°; C10-C11-C12-C13 -93°; N2 on C4 axial; C7 on C6 equatorial; C12 on C11 equatorial	0.00
2	C1-N2-C4-C5 61°; C5-C6-C7-N8 174°; C6-C7-N8-H27 176°; C10-C11-C12-C13 -162°; N2 on C4 axial; C7 on C6 equatorial; C12 on C11 equatorial	0.25
3	C1-N2-C4-C5 52°; C5-C6-C7-N8 64°; C6-C7-N8-H27 -61°; C10-C11-C12-C13 -58°; N2 on C4 axial; C7 on C6 equatorial; C12 on C11 equatorial	0.42
4	C1-N2-C4-C5 62°; C5-C6-C7-N8 -63°; C6-C7-N8-H27 167°; C10-C11-C12-C13 -93°; N2 on C4 axial; C7 on C6 equatorial; C12 on C11 equatorial	0.53
5	C1-N2-C4-C5 59°; C5-C6-C7-N8 -61°; C6-C7-N8-H27 -59°; C10-C11-C12-C13 -162°; N2 on C4 axial; C7 on C6 equatorial; C12 on C11 equatorial	0.61

CN(C)[C@H]1C[C@@H](CN)CC[C@@H]1C1CC1

conformer	shape	relative energy (kcal/mol)
1	C1-N2-C4-C5 -53°; C5-C6-C7-N8 -176°; C6-C7-N8-H27 56°; C10-C11-C12-C13 73°; N2 on C4 equatorial; C7 on C6 equatorial; C12 on C11 equatorial	0.00
2	C1-N2-C4-C5 73°; C5-C6-C7-N8 -63°; C6-C7-N8-H27 73°; C10-C11-C12-C13 144°; N2 on C4 equatorial; C7 on C6 equatorial; C12 on C11 equatorial	0.01
3	C1-N2-C4-C5 -54°; C5-C6-C7-N8 -174°; C6-C7-N8-H27 68°; C10-C11-C12-C13 144°; N2 on C4 equatorial; C7 on C6 equatorial; C12 on C11 equatorial	0.09
4	C1-N2-C4-C5 73°; C5-C6-C7-N8 62°; C6-C7-N8-H27 60°; C10-C11-C12-C13 145°; N2 on C4 equatorial; C7 on C6 equatorial; C12 on C11 equatorial	0.53
5	C1-N2-C4-C5 73°; C5-C6-C7-N8 -63°; C6-C7-N8-H27 -169°; C10-C11-C12-C13 -48°; N2 on C4 equatorial; C7 on C6 equatorial; C12 on C11 equatorial	0.77